Computed enthalpies of isomers (gas phase, 298.15 K, from a machine-learned potential, ±0.2 kcal/mol)

C9H8F3N

| isomer | ΔH relative to the lowest isomer listed (kcal/mol) |
| --- | --- |
| Nc1cccc(/C=C\C(F)(F)F)c1 | 4.0 |
| Nc1cccc(/C=C/C(F)(F)F)c1 | 0.0 |

C10H16O2

| isomer | ΔH relative to the lowest isomer listed (kcal/mol) |
| --- | --- |
| C=C/C=C(\C(=O)CO)C(C)(C)C | 0.0 |
| C=C/C=C(/C(=O)CO)C(C)(C)C | 3.3 |

C7H15NO2Si

| isomer | ΔH relative to the lowest isomer listed (kcal/mol) |
| --- | --- |
| C[Si](C)(C)C(=O)/C=C\[C@@H](N)O | 0.0 |
| C[Si](C)(C)C(=O)/C=C/[C@@H](N)O | 0.1 |

C6H9NO

| isomer | ΔH relative to the lowest isomer listed (kcal/mol) |
| --- | --- |
| CO/C=C/CCC#N | 0.0 |
| CO/C=C\CCC#N | 0.9 |

C9H17NO

| isomer | ΔH relative to the lowest isomer listed (kcal/mol) |
| --- | --- |
| OC[C@@H]1C[C@@H]2CCCC[C@@H]2N1 | 2.4 |
| OC[C@@H]1C[C@H]2CCCC[C@@H]2N1 | 2.8 |
| OC[C@@H]1C[C@H]2CCCC[C@H]2N1 | 0.1 |
| OC[C@@H]1C[C@@H]2CCCC[C@H]2N1 | 0.0 |

C13H10BrClN4OS2

| isomer | ΔH relative to the lowest isomer listed (kcal/mol) |
| --- | --- |
| CC(=O)[C@@]1(CBr)[C@H](C#CSc2ncc3snnc3n2)C[C@@H]1Cl | 1.1 |
| CC(=O)[C@]1(CBr)[C@H](C#CSc2ncc3snnc3n2)C[C@@H]1Cl | 5.7 |
| CC(=O)[C@@]1(CBr)[C@H](Cl)C[C@H]1C#CSc1ncc2snnc2n1 | 2.1 |
| CC(=O)[C@@]1(CBr)[C@@H](Cl)C[C@@H]1C#CSc1ncc2snnc2n1 | 0.0 |